Bond dissociation enthalpies (calculated, isolated molecules, 298.15 K, some bonds left out, ±0.02 eV)

**COC(=O)CSCBr**

bond: radicals formed | bond dissociation enthalpy (eV)
C-H: [CH2]OC(=O)CSCBr + hydrogen atom, [H] | 4.330
C-O: methoxy radical, C[O] + O=[C]CSCBr | 4.317
C-H: COC(=O)CS[CH]Br + hydrogen atom, [H] | 4.110
C-H: COC(=O)[CH]SCBr + hydrogen atom, [H] | 3.819
C-O: methyl radical, [CH3] + [O]C(=O)CSCBr | 3.818
C-C: CO[C]=O + [CH2]SCBr | 3.739
C-S: COC(=O)C[S] + [CH2]Br | 3.223
C-S: [CH2]C(=O)OC + [S]CBr | 3.065
C-Br: [CH2]SCC(=O)OC + bromine atom, [Br] | 2.745

**COC(=O)CSCCN**

N-H: COC(=O)CSCC[NH] + hydrogen atom, [H] | 4.359
C-H: [CH2]OC(=O)CSCCN + hydrogen atom, [H] | 4.319
C-O: methoxy radical, C[O] + NCCSC[C]=O | 4.284
C-H: COC(=O)CS[CH]CN + hydrogen atom, [H] | 4.067
C-H: COC(=O)CSC[CH]N + hydrogen atom, [H] | 3.876
C-N: [CH2]CSCC(=O)OC + amino radical, [NH2] | 3.709
C-H: COC(=O)[CH]SCCN + hydrogen atom, [H] | 3.703
C-C: CO[C]=O + [CH2]SCCN | 3.668
C-O: methyl radical, [CH3] + NCCSCC([O])=O | 3.652
C-C: [CH2]SCC(=O)OC + [CH2]N | 3.290
C-S: COC(=O)C[S] + [CH2]CN | 3.283
C-S: [CH2]C(=O)OC + NCC[S] | 2.955

**COC(=O)CSCN**

N-H: COC(=O)CSC[NH] + hydrogen atom, [H] | 4.438
C-O: methoxy radical, C[O] + NCSC[C]=O | 4.367
C-H: [CH2]OC(=O)CSCN + hydrogen atom, [H] | 4.320
C-H: COC(=O)CS[CH]N + hydrogen atom, [H] | 3.894
C-H: COC(=O)[CH]SCN + hydrogen atom, [H] | 3.776
C-O: methyl radical, [CH3] + NCSCC([O])=O | 3.761
C-C: CO[C]=O + [CH2]SCN | 3.718
C-N: [CH2]SCC(=O)OC + amino radical, [NH2] | 3.536
C-S: COC(=O)C[S] + [CH2]N | 3.060
C-S: [CH2]C(=O)OC + NC[S] | 3.036

**COC(=O)CSCO**

O-H: COC(=O)CSC[O] + hydrogen atom, [H] | 4.654
C-O: methoxy radical, C[O] + O=[C]CSCO | 4.388
C-H: [CH2]OC(=O)CSCO + hydrogen atom, [H] | 4.345
C-O: [CH2]SCC(=O)OC + hydroxyl radical, [OH] | 3.929
C-H: COC(=O)CS[CH]O + hydrogen atom, [H] | 3.914
C-C: CO[C]=O + [CH2]SCO | 3.803
C-H: COC(=O)[CH]SCO + hydrogen atom, [H] | 3.679
C-S: COC(=O)C[S] + [CH2]O | 3.268
C-S: [CH2]C(=O)OC + OC[S] | 3.088